Relaxed molecules, calculated positions (Å). Atoms in the order of the SMILES, hydrogens last

Positions:
C1 0.010 -3.155 4.605
C2 0.715 -2.802 3.532
C3 1.107 -1.388 3.219
C4 0.456 -0.893 1.966
C5 0.912 -0.112 0.928
C6 -0.196 0.037 0.059
C7 -0.268 0.783 -1.202
C8 0.885 1.279 -1.812
C9 0.819 1.987 -3.003
C10 -0.409 2.217 -3.623
N11 -0.487 2.981 -4.791
C12 -1.566 1.724 -3.016
C13 -1.495 1.018 -1.827
N14 -1.259 -0.614 0.527
N15 -0.839 -1.162 1.682
H16 -0.262 -4.185 4.785
H17 -0.302 -2.421 5.336
H18 1.012 -3.556 2.811
H19 0.839 -0.744 4.059
H20 2.187 -1.315 3.087
H21 1.899 0.304 0.830
H22 1.851 1.106 -1.357
H23 1.726 2.365 -3.457
H24 -1.301 2.790 -5.352
H25 0.350 2.965 -5.350
H26 -2.528 1.901 -3.481
H27 -2.396 0.640 -1.366
H28 -1.462 -1.747 2.208

Bonds of each atom but hydrogen, with their lengths:
C1: C2 1.332, H16 1.080, H17 1.082
C2: C1 1.332, C3 1.500, H18 1.085
C3: C2 1.500, C4 1.496, H19 1.092, H20 1.090
C4: C3 1.496, C5 1.377, N15 1.353
C5: C4 1.377, C6 1.416, H21 1.076
C6: C5 1.416, C7 1.467, N14 1.331
C7: C6 1.467, C8 1.396, C13 1.397
C8: C7 1.396, C9 1.387, H22 1.082
C9: C8 1.387, C10 1.395, H23 1.082
C10: C9 1.395, N11 1.398, C12 1.396
N11: C10 1.398, H24 1.007, H25 1.007
C12: C10 1.396, C13 1.385, H26 1.083
C13: C7 1.397, C12 1.385, H27 1.080
N14: C6 1.331, N15 1.346
N15: C4 1.353, N14 1.346, H28 1.004

Double bond: C1=C2
Aromatic bonds: C4:C5, C4:N15, C5:C6, C6:N14, C7:C8, C7:C13, C8:C9, C9:C10, C10:C12, C12:C13, N14:N15

SMILES: C=CCc1cc(-c2ccc(N)cc2)n[nH]1

---

Positions:
Cl1 0.556 2.505 -1.872
C2 0.971 1.924 -0.229
C3 1.737 0.621 -0.279
C4 0.930 -0.536 -0.872
C5 -0.308 -0.814 -0.102
C6 -1.630 -0.669 -0.371
C7 -2.334 -1.068 0.813
C8 -1.383 -1.421 1.710
O9 -0.140 -1.270 1.174
H10 1.557 2.713 0.234
H11 0.029 1.814 0.301
H12 2.024 0.371 0.745
H13 2.654 0.760 -0.852
H14 0.648 -0.303 -1.897
H15 1.554 -1.431 -0.897
H16 -2.049 -0.317 -1.298
H17 -3.397 -1.092 0.971
H18 -1.418 -1.787 2.719

Bonds of each atom but hydrogen, with their lengths:
Cl1: C2 1.791
C2: Cl1 1.791, C3 1.512, H10 1.086, H11 1.086
C3: C2 1.512, C4 1.530, H12 1.092, H13 1.090
C4: C3 1.530, C5 1.484, H14 1.088, H15 1.091
C5: C4 1.484, C6 1.357, O9 1.365
C6: C5 1.357, C7 1.434, H16 1.076
C7: C6 1.434, C8 1.354, H17 1.075
C8: C7 1.354, O9 1.362, H18 1.074
O9: C5 1.365, C8 1.362

Aromatic bonds: C5:C6, C5:O9, C6:C7, C7:C8, C8:O9

SMILES: ClCCCc1ccco1

---

Positions:
C1 -1.957 -1.320 -0.750
O2 -0.682 -1.780 -0.331
C3 -0.433 -1.492 1.024
N4 -0.237 -0.083 1.315
C5 0.665 0.529 0.666
C6 1.577 -0.013 -0.396
C7 0.972 0.135 -1.768
O8 0.015 0.804 -2.051
O9 1.677 -0.563 -2.677
O10 0.914 1.829 0.876
C11 0.054 2.479 1.811
H12 -2.742 -1.760 -0.130
H13 -2.086 -1.642 -1.779
H14 -2.020 -0.233 -0.704
H15 -1.274 -1.833 1.631
H16 0.452 -2.069 1.298
H17 2.514 0.544 -0.384
H18 1.798 -1.065 -0.234
H19 1.250 -0.406 -3.529
H20 0.385 3.511 1.838
H21 -0.980 2.411 1.479
H22 0.139 2.017 2.792

Bonds of each atom but hydrogen, with their lengths:
C1: O2 1.419, H12 1.093, H13 1.086, H14 1.090
O2: C1 1.419, C3 1.407
C3: O2 1.407, N4 1.452, H15 1.092, H16 1.091
N4: C3 1.452, C5 1.269
C5: N4 1.269, C6 1.501, O10 1.340
C6: C5 1.501, C7 1.507, H17 1.090, H18 1.087
C7: C6 1.507, O8 1.201, O9 1.346
O8: C7 1.201
O9: C7 1.346, H19 0.966
O10: C5 1.340, C11 1.427
C11: O10 1.427, H20 1.084, H21 1.088, H22 1.088

Double bonds: N4=C5, C7=O8

SMILES: COC/N=C(\CC(=O)O)OC